Heats of reaction, calculated (isolated molecules, 298.15 K, from a machine-learned potential, ±0.5 kcal/mol):

reaction: type | heat of reaction (kcal/mol) | ΔG (kcal/mol)
C=CCC([SiH3])=NO + O = CC(O)CC([SiH3])=NO: addition of water to the C=C bond | -13.3 | -1.8
C=CCC([SiH3])=NO + C = C=CC + CC([SiH3])=NO: exchange of groups with methane | 2.1 | 0.2
C=CCC([SiH3])=NO + Br = ON=C([SiH3])CCCBr: addition of hydrogen bromide to the C=C bond | -17.1 | -5.6
C=CCC([SiH3])=NO + BrBr = ON=C([SiH3])CC(Br)CBr: addition of bromine to the C=C bond | -29.2 | -17.3
C=CCC([SiH3])=NO + C = C=C + CCC([SiH3])=NO: exchange of groups with methane | 4.9 | 4.2
C=CCC([SiH3])=NO + ClCl = C=CC(Cl)C([SiH3])=NO + Cl: chlorination of a saturated carbon | -28.5 | -27.8
C=CCC([SiH3])=NO + [H][H] = C=CCC([SiH3])NO: hydrogenation of the C=N bond | -10.7 | -2.3
C=CCC([SiH3])=NO + Br = CC(Br)CC([SiH3])=NO: addition of hydrogen bromide to the C=C bond | -19.2 | -8.1